Bond strengths, computed (isolated molecules, 298.15 K, machine-learned potential, ±2 kJ/mol)

CC(=O)C(O)C(=O)OCF

bond	radicals formed	bond dissociation enthalpy (kJ/mol)
C-C	[CH3] (methyl radical) + O=[C]C(O)C(=O)OCF	366.4
C-C	C[C]=O (acetyl radical) + O=C([CH]O)OCF	278.2
C-O	CC(=O)[CH]C(=O)OCF + [OH] (hydroxyl radical)	365.6
C-C	CC(=O)[CH]O + O=[C]OCF	299.0
C-O	CC(=O)C(O)[C]=O + [O]CF	390.3
C-O	CC(=O)C(O)C([O])=O + [CH2]F	395.6
C-F	[CH2]OC(=O)C(O)C(C)=O + [F] (fluorine atom)	481.1
C-H	[CH2]C(=O)C(O)C(=O)OCF + [H] (hydrogen atom)	401.8
C-H	CC(=O)[C](O)C(=O)OCF + [H] (hydrogen atom)	323.7
O-H	CC(=O)C([O])C(=O)OCF + [H] (hydrogen atom)	455.1
C-H	CC(=O)C(O)C(=O)O[CH]F + [H] (hydrogen atom)	429.6

Cc1ccc(Cc2ccccc2)s1

bond	radicals formed	bond dissociation enthalpy (kJ/mol)
C-C	[CH3] (methyl radical) + [c]1ccc(Cc2ccccc2)s1	451.8
C-C	Cc1cc[c]s1 + [CH2]c1ccccc1 (benzyl radical)	399.6
C-C	[CH2]c1ccc(C)s1 + [c]1ccccc1 (phenyl radical)	365.3
C-H	[CH2]c1ccc(Cc2ccccc2)s1 + [H] (hydrogen atom)	361.6
C-H	Cc1[c]cc(Cc2ccccc2)s1 + [H] (hydrogen atom)	481.4
C-H	Cc1c[c]c(Cc2ccccc2)s1 + [H] (hydrogen atom)	481.6
C-H	Cc1ccc([CH]c2ccccc2)s1 + [H] (hydrogen atom)	334.6
C-H	Cc1ccc(Cc2[c]cccc2)s1 + [H] (hydrogen atom)	471.2
C-H	Cc1ccc(Cc2c[c]ccc2)s1 + [H] (hydrogen atom)	470.8
C-H	Cc1ccc(Cc2cc[c]cc2)s1 + [H] (hydrogen atom)	472.3

CC(=O)NCC(C)S

bond	radicals formed	bond dissociation enthalpy (kJ/mol)
C-C	[CH3] (methyl radical) + CC(S)CN[C]=O	371.5
C-N	C[C]=O (acetyl radical) + CC(S)C[NH]	404.9
C-N	CC([NH])=O + [CH2]C(C)S	402.9
C-C	[CH2]NC(C)=O + C[CH]S	329.8
C-C	CC(=O)NC[CH]S + [CH3] (methyl radical)	351.2
C-S	C[CH]CNC(C)=O + [SH] (sulfanyl radical)	317.2
C-H	[CH2]C(=O)NCC(C)S + [H] (hydrogen atom)	411.7
N-H	CC(=O)[N]CC(C)S + [H] (hydrogen atom)	452.8
C-H	CC(=O)N[CH]C(C)S + [H] (hydrogen atom)	387.6
C-H	C[C](S)CNC(C)=O + [H] (hydrogen atom)	390.8
C-H	[CH2]C(S)CNC(C)=O + [H] (hydrogen atom)	422.8
S-H	CC(=O)NCC(C)[S] + [H] (hydrogen atom)	366.4

CCNC(=O)CC#N

bond	radicals formed	bond dissociation enthalpy (kJ/mol)
C-C	[CH3] (methyl radical) + [CH2]NC(=O)CC#N	352.6
C-N	[CH2]C (ethyl radical) + N#CCC([NH])=O	416.7
C-N	CC[NH] + N#CC[C]=O	423.4
C-C	CCN[C]=O + [CH2]C#N	337.5
C-C	[CH2]C(=O)NCC + [C]#N	489.3
C-H	[CH2]CNC(=O)CC#N + [H] (hydrogen atom)	428.8
C-H	C[CH]NC(=O)CC#N + [H] (hydrogen atom)	390.2
N-H	CC[N]C(=O)CC#N + [H] (hydrogen atom)	461.0
C-H	CCNC(=O)[CH]C#N + [H] (hydrogen atom)	383.5